Conformers of O=[N+]([O-])c1nc(OCc2ccccc2)c(NO)cc1SCCl (computed, isolated molecules, atoms numbered as in the SMILES, hydrogens last, from a machine-learned potential, ±0.1 kcal/mol)

conformer	shape	relative energy (kcal/mol)
1	O1-N2-C4-N5 -132°; N5-C6-O7-C8 -11°; C6-O7-C8-C9 -77°; O7-C8-C9-C10 -74°; C6-C15-N16-O17 157°	0.00
2	O1-N2-C4-N5 -50°; N5-C6-O7-C8 -6°; C6-O7-C8-C9 -74°; O7-C8-C9-C10 115°; C6-C15-N16-O17 -157°	0.26
3	O1-N2-C4-N5 52°; N5-C6-O7-C8 7°; C6-O7-C8-C9 75°; O7-C8-C9-C10 67°; C6-C15-N16-O17 157°	0.27
4	O1-N2-C4-N5 -57°; N5-C6-O7-C8 -1°; C6-O7-C8-C9 -178°; O7-C8-C9-C10 -89°; C6-C15-N16-O17 -156°	0.90